Geometry of COc1nn(C)nc1Br, C4H6BrN3O, computed (isolated molecules, Å, at the energy minimum)

15
C4H6BrN3O
C -2.1536 -1.1230 0.9930
H -2.5184 -1.5219 0.0520
N -0.3895 -0.0266 -0.2604
H 1.8989 1.8548 -2.5746
H 0.2721 2.0009 -1.8539
H -2.1661 -1.8884 1.7607
O 1.7019 0.9258 -0.8021
N -0.7835 -0.7068 0.8180
Br 2.8204 -0.1822 2.1626
N 0.1239 -0.8618 1.7647
H -2.7705 -0.2805 1.2985
C 0.8791 0.2613 0.0079
H 0.7715 0.4707 -2.5999
C 1.1992 -0.2583 1.2691
C 1.1147 1.3361 -2.0356

Rotational constants (GHz): 1.552, 0.834, 0.546